Acidities, calculated (gas phase, 298.15 K, ±0.02 eV)

COCC(=O)CCC=O:

ion formed         atom  deprotonation enthalpy (eV)
COCC(=O)C[CH-]C=O  C     15.252
COCC(=O)[CH-]CC=O  C     15.330
CO[CH-]C(=O)CCC=O  C     15.523

OCC1COO1:

ion formed   atom  deprotonation enthalpy (eV)
[O-]CC1COO1  O     15.904

CC(=O)NC(C)CBr:

ion formed           atom  deprotonation enthalpy (eV)
CC(=O)[N-]C(C)CBr    N     15.229
[CH2-]C(=O)NC(C)CBr  C     16.077

CC(=S)OCS(C)(=O)=O:

ion formed               atom  deprotonation enthalpy (eV)
CC(=S)O[CH-]S(C)(=O)=O   C     15.421
[CH2-]S(=O)(=O)COC(C)=S  C     15.492

O=C(O)CC=[O+][O-]:

ion formed            atom  deprotonation enthalpy (eV)
O=C([O-])CC=[O+][O-]  O     14.378

COCC1CC1CN:

ion formed      atom  deprotonation enthalpy (eV)
COCC1CC1C[NH-]  N     17.108

CC(=O)NC1C=N1:

ion formed          atom  deprotonation enthalpy (eV)
CC(=O)[N-]C1C=N1    N     15.324
[CH2-]C(=O)NC1C=N1  C     16.054

C=CCC(=O)CC=O:

ion formed         atom  deprotonation enthalpy (eV)
C=CCC(=O)[CH-]C=O  C     14.478
C=C[CH-]C(=O)CC=O  C     14.818

CC1CC([N+](=O)[O-])CO1:

ion formed                 atom  deprotonation enthalpy (eV)
CC1C[C-]([N+](=O)[O-])CO1  C     15.249